Molecules relaxed and distorted: calculated positions (Å); atoms in the order of the SMILES, hydrogens last

# CO[C@H](C=O)CC(C)=O

10.1 kcal/mol higher:
Positions:
C1 1.240 -1.910 -1.749
O2 1.622 -0.690 -1.145
C3 0.524 0.106 -0.761
C4 1.039 1.528 -0.709
O5 0.712 2.320 0.140
C6 -0.085 -0.295 0.573
C7 -1.400 0.428 0.808
C8 -1.647 0.965 2.188
O9 -2.285 0.551 -0.180
H10 0.632 -1.728 -2.640
H11 0.675 -2.542 -1.061
H12 2.154 -2.423 -2.032
H13 -0.260 0.076 -1.530
H14 1.747 1.792 -1.511
H15 -0.307 -1.364 0.564
H16 0.621 -0.101 1.380
H17 -2.659 1.347 2.266
H18 -0.927 1.762 2.377
H19 -1.476 0.186 2.931

Relaxed:
Positions:
C1 1.240 -1.910 -1.749
O2 1.622 -0.690 -1.145
C3 0.524 0.106 -0.761
C4 1.039 1.528 -0.709
O5 0.712 2.320 0.140
C6 -0.085 -0.295 0.573
C7 -1.400 0.428 0.808
C8 -1.647 0.965 2.188
O9 -2.205 0.540 -0.090
H10 0.632 -1.728 -2.640
H11 0.675 -2.542 -1.061
H12 2.154 -2.423 -2.032
H13 -0.260 0.076 -1.530
H14 1.747 1.792 -1.511
H15 -0.307 -1.364 0.564
H16 0.621 -0.101 1.380
H17 -2.659 1.347 2.266
H18 -0.927 1.762 2.377
H19 -1.476 0.186 2.931

# CC(C)[C@H]1N[C@@H]1C#N

Relaxed:
Positions:
C1 0.141 1.608 -0.977
C2 -0.554 0.675 0.007
C3 -0.825 1.365 1.338
C4 0.276 -0.558 0.235
N5 -0.438 -1.754 0.679
C6 0.160 -1.729 -0.671
C7 1.332 -2.531 -0.919
N8 2.273 -3.183 -1.090
H9 1.103 1.937 -0.580
H10 -0.465 2.494 -1.159
H11 0.322 1.115 -1.933
H12 -1.506 0.344 -0.416
H13 0.110 1.694 1.795
H14 -1.326 0.688 2.029
H15 -1.455 2.242 1.198
H16 1.263 -0.390 0.656
H17 0.146 -2.312 1.292
H18 -0.556 -1.704 -1.481

36.8 kcal/mol higher:
Positions:
C1 0.170 1.670 -0.984
C2 -0.551 0.658 0.006
C3 -0.809 1.355 1.347
C4 0.268 -0.555 0.231
N5 -0.507 -1.702 0.693
C6 0.200 -1.770 -0.650
C7 1.297 -2.472 -0.940
N8 2.322 -3.177 -1.073
H9 1.094 1.974 -0.513
H10 -0.333 2.446 -1.183
H11 0.302 1.116 -1.936
H12 -1.520 0.343 -0.415
H13 0.149 1.724 1.841
H14 -1.312 0.665 2.015
H15 -1.372 2.298 1.184
H16 1.210 -0.410 0.633
H17 0.125 -2.327 1.274
H18 -0.593 -1.680 -1.498

# C=C[C@H](O)c1ccc(OC)cc1

Relaxed:
Positions:
C1 -2.657 2.840 -0.708
C2 -1.345 2.618 -0.721
C3 -0.662 1.597 -1.582
O4 -1.637 0.992 -2.421
C5 0.065 0.569 -0.745
C6 1.448 0.418 -0.828
C7 2.110 -0.532 -0.066
C8 1.388 -1.358 0.795
O9 2.118 -2.262 1.500
C10 1.407 -3.126 2.364
C11 0.003 -1.222 0.888
C12 -0.643 -0.257 0.121
H13 -3.081 3.585 -0.052
H14 -3.319 2.284 -1.354
H15 -0.683 3.179 -0.073
H16 0.084 2.115 -2.197
H17 -1.229 0.222 -2.823
H18 2.016 1.050 -1.499
H19 3.182 -0.656 -0.125
H20 2.150 -3.773 2.818
H21 0.887 -2.566 3.143
H22 0.687 -3.731 1.811
H23 -0.575 -1.847 1.550
H24 -1.716 -0.144 0.199

8.9 kcal/mol higher:
Positions:
C1 -2.657 2.840 -0.708
C2 -1.345 2.618 -0.721
C3 -0.662 1.597 -1.582
O4 -1.637 0.992 -2.421
C5 0.065 0.569 -0.745
C6 1.448 0.418 -0.828
C7 2.110 -0.532 -0.066
C8 1.388 -1.358 0.795
O9 2.118 -2.262 1.500
C10 1.407 -3.126 2.364
C11 0.061 -1.159 0.821
C12 -0.643 -0.257 0.121
H13 -3.081 3.585 -0.052
H14 -3.319 2.284 -1.354
H15 -0.683 3.179 -0.073
H16 0.084 2.115 -2.197
H17 -1.229 0.222 -2.823
H18 2.016 1.050 -1.499
H19 3.182 -0.656 -0.125
H20 2.150 -3.773 2.818
H21 0.887 -2.566 3.143
H22 0.687 -3.731 1.811
H23 -0.575 -1.847 1.550
H24 -1.716 -0.144 0.199

# C#CC#CCCl

9.6 kcal/mol higher:
Positions:
C1 1.689 2.106 1.733
C2 1.028 1.346 1.047
C3 0.257 0.484 0.211
C4 -0.325 -0.319 -0.351
C5 -1.139 -1.229 -1.071
Cl6 -0.664 -2.928 -0.731
H7 2.226 2.821 2.317
H8 -0.998 -1.123 -2.119
H9 -2.204 -1.092 -0.899

Relaxed:
Positions:
C1 1.721 2.117 1.695
C2 1.056 1.347 1.043
C3 0.304 0.470 0.306
C4 -0.358 -0.308 -0.344
C5 -1.144 -1.242 -1.124
Cl6 -0.719 -2.937 -0.738
H7 2.308 2.789 2.269
H8 -0.967 -1.108 -2.187
H9 -2.203 -1.127 -0.919

# C=CC/C=C\C(=O)COc1ccccc1

49.8 kcal/mol higher:
Positions:
C1 1.546 -2.750 2.170
C2 1.045 -1.642 1.632
C3 0.315 -0.579 2.363
C4 -1.095 -0.452 1.974
C5 -1.693 0.580 1.373
C6 -0.931 1.871 1.035
O7 -0.111 2.432 1.848
C8 -1.390 2.601 -0.198
O9 -1.639 1.667 -1.173
C10 -0.687 0.915 -1.689
C11 -1.035 -0.115 -2.525
C12 0.064 -0.926 -3.022
C13 1.317 -0.807 -2.656
C14 1.699 0.275 -1.822
C15 0.658 1.113 -1.279
H16 2.138 -3.414 1.436
H17 1.571 -2.987 3.172
H18 1.157 -1.360 0.591
H19 0.815 0.332 2.373
H20 0.331 -0.889 3.495
H21 -1.731 -1.436 2.050
H22 -2.757 0.458 0.983
H23 -2.361 3.111 0.011
H24 -0.648 3.280 -0.412
H25 -1.973 -0.241 -2.904
H26 -0.353 -1.865 -3.730
H27 2.145 -1.405 -3.045
H28 2.636 0.383 -1.518
H29 0.890 1.935 -0.679

Relaxed:
Positions:
C1 1.587 -2.745 2.138
C2 1.074 -1.627 1.627
C3 0.346 -0.585 2.427
C4 -1.074 -0.488 1.956
C5 -1.663 0.560 1.367
C6 -1.009 1.862 1.114
O7 -0.204 2.387 1.856
C8 -1.428 2.568 -0.172
O9 -1.704 1.665 -1.223
C10 -0.656 0.905 -1.667
C11 -0.991 -0.128 -2.540
C12 -0.001 -0.958 -3.039
C13 1.331 -0.768 -2.673
C14 1.656 0.266 -1.810
C15 0.670 1.111 -1.298
H16 2.097 -3.465 1.514
H17 1.512 -2.966 3.195
H18 1.160 -1.433 0.562
H19 0.836 0.382 2.340
H20 0.355 -0.868 3.482
H21 -1.651 -1.404 2.037
H22 -2.660 0.446 0.960
H23 -2.363 3.098 0.011
H24 -0.663 3.297 -0.440
H25 -2.029 -0.263 -2.810
H26 -0.269 -1.761 -3.711
H27 2.102 -1.419 -3.059
H28 2.685 0.428 -1.521
H29 0.953 1.903 -0.622

# CN(CF)N=O

1.4 kcal/mol higher:
Positions:
C1 1.147 -0.469 0.023
N2 -0.278 -0.235 0.027
C3 -0.864 0.913 -0.587
F4 -0.492 2.070 0.114
N5 -1.058 -0.882 0.932
O6 -0.488 -1.755 1.578
H7 1.329 -1.506 -0.181
H8 1.602 -0.253 0.999
H9 1.584 0.177 -0.720
H10 -0.506 1.049 -1.582
H11 -1.920 0.799 -0.516

Relaxed:
Positions:
C1 1.152 -0.457 0.031
N2 -0.275 -0.206 0.049
C3 -0.863 0.921 -0.570
F4 -0.527 2.084 0.104
N5 -1.071 -0.877 0.897
O6 -0.500 -1.740 1.532
H7 1.337 -1.504 -0.197
H8 1.589 -0.234 1.004
H9 1.595 0.180 -0.728
H10 -0.497 1.030 -1.588
H11 -1.942 0.801 -0.535